**Bond strengths (calculated, gas phase, 298.15 K, ±0.5 kcal/mol)**

**c1cc2c(cn1)OC1CCC1CCC2**

{"bond": "C-H", "radicals_formed": "[CH]1CCC2CCC2Oc2cnccc21 + hydrogen atom ([H])", "bond_dissociation_enthalpy_kcal_per_mol": 89.8}
{"bond": "C-H", "radicals_formed": "c1cc2c(cn1)O[C]1CCC1CCC2 + hydrogen atom ([H])", "bond_dissociation_enthalpy_kcal_per_mol": 95.8}
{"bond": "C-H", "radicals_formed": "[CH]1CCc2ccncc2OC2CCC12 + hydrogen atom ([H])", "bond_dissociation_enthalpy_kcal_per_mol": 97.0}
{"bond": "C-H", "radicals_formed": "[CH]1Cc2ccncc2OC2CCC2C1 + hydrogen atom ([H])", "bond_dissociation_enthalpy_kcal_per_mol": 97.0}
{"bond": "C-H", "radicals_formed": "c1cc2c(cn1)OC1CC[C]1CCC2 + hydrogen atom ([H])", "bond_dissociation_enthalpy_kcal_per_mol": 97.1}
{"bond": "C-H", "radicals_formed": "[CH]1CC2Oc3cnccc3CCCC12 + hydrogen atom ([H])", "bond_dissociation_enthalpy_kcal_per_mol": 101.0}
{"bond": "C-H", "radicals_formed": "[CH]1CC2CCCc3ccncc3OC12 + hydrogen atom ([H])", "bond_dissociation_enthalpy_kcal_per_mol": 101.4}
{"bond": "C-H", "radicals_formed": "[c]1nccc2c1OC1CCC1CCC2 + hydrogen atom ([H])", "bond_dissociation_enthalpy_kcal_per_mol": 107.3}
{"bond": "C-H", "radicals_formed": "[c]1cc2c(cn1)OC1CCC1CCC2 + hydrogen atom ([H])", "bond_dissociation_enthalpy_kcal_per_mol": 107.9}
{"bond": "C-H", "radicals_formed": "[c]1cncc2c1CCCC1CCC1O2 + hydrogen atom ([H])", "bond_dissociation_enthalpy_kcal_per_mol": 112.5}

**c1cc2c(cn1)OCN2**

{"bond": "N-H", "radicals_formed": "c1cc2c(cn1)OC[N]2 + hydrogen atom ([H])", "bond_dissociation_enthalpy_kcal_per_mol": 79.0}
{"bond": "C-H", "radicals_formed": "[CH]1Nc2ccncc2O1 + hydrogen atom ([H])", "bond_dissociation_enthalpy_kcal_per_mol": 88.9}
{"bond": "C-H", "radicals_formed": "[c]1cc2c(cn1)OCN2 + hydrogen atom ([H])", "bond_dissociation_enthalpy_kcal_per_mol": 107.2}
{"bond": "C-H", "radicals_formed": "[c]1nccc2c1OCN2 + hydrogen atom ([H])", "bond_dissociation_enthalpy_kcal_per_mol": 108.7}
{"bond": "C-H", "radicals_formed": "[c]1cncc2c1NCO2 + hydrogen atom ([H])", "bond_dissociation_enthalpy_kcal_per_mol": 114.2}

**c1cc2c(cn1)SCSC2**

{"bond": "C-H", "radicals_formed": "[CH]1SCSc2cnccc21 + hydrogen atom ([H])", "bond_dissociation_enthalpy_kcal_per_mol": 79.6}
{"bond": "C-H", "radicals_formed": "[CH]1SCc2ccncc2S1 + hydrogen atom ([H])", "bond_dissociation_enthalpy_kcal_per_mol": 86.2}
{"bond": "C-H", "radicals_formed": "[c]1nccc2c1SCSC2 + hydrogen atom ([H])", "bond_dissociation_enthalpy_kcal_per_mol": 107.4}
{"bond": "C-H", "radicals_formed": "[c]1cc2c(cn1)SCSC2 + hydrogen atom ([H])", "bond_dissociation_enthalpy_kcal_per_mol": 107.7}
{"bond": "C-H", "radicals_formed": "[c]1cncc2c1CSCS2 + hydrogen atom ([H])", "bond_dissociation_enthalpy_kcal_per_mol": 112.8}